Calculated bonds broken and formed (gas phase, 298.15 K, bond dissociation enthalpies in kcal/mol, ±0.6 kcal/mol):

CC(=O)c1cccc(C(=O)CC#N)c1 + Br → CC(=O)c1cccc(Br)c1 + N#CCC=O: ΔH 14.5 kcal/mol
  broken: C-C in CC(=O)c1cccc(C(=O)CC#N)c1 99.8, Br-H in Br 87.2
  formed: C-Br in CC(=O)c1cccc(Br)c1 81.7, C-H in N#CCC=O 90.8

CC(=O)c1cccc(C(=O)CC(N)=O)c1 + C → CC(=O)c1cccc(C(C)=O)c1 + CC(N)=O: ΔH 3.2 kcal/mol
  broken: C-C in CC(=O)c1cccc(C(=O)CC(N)=O)c1 82.4, C-H in C 104.7
  formed: C-C in CC(=O)c1cccc(C(C)=O)c1 85.4, C-H in CC(N)=O 98.5

CC(=O)c1cccc(C(=O)CF)c1 + Cl → O=C(CF)c1cccc(C(=O)CCl)c1 + [H][H]: ΔH 20.0 kcal/mol
  broken: C-H in CC(=O)c1cccc(C(=O)CF)c1 96.6, Cl-H in Cl 103.0
  formed: C-Cl in O=C(CF)c1cccc(C(=O)CCl)c1 75.5, H-H in [H][H] 104.1